Bond dissociation enthalpy by substituent, computed (gas phase, 298.15 K, machine-learned potential, ±0.5 kcal/mol)

substituent	molecule	product	bond dissociation enthalpy (kcal/mol)
mercapto	NCC(N)CS	[NH]C(CN)CS + [H]	100.7
isopropyl	CC(C)CC(N)CN	CC(C)CC([NH])CN + [H]	99.6
cyclobutyl	NCC(N)CC1CCC1	[NH]C(CN)CC1CCC1 + [H]	100.2
hydroxy	NCC(N)CO	[NH]C(CN)CO + [H]	101.3
carboxy	NCC(N)CC(=O)O	[NH]C(CN)CC(=O)O + [H]	102.2
methoxy	COCC(N)CN	COCC([NH])CN + [H]	100.5
trifluoromethoxy	NCC(N)COC(F)(F)F	[NH]C(CN)COC(F)(F)F + [H]	100.8
methoxycarbonyl	COC(=O)CC(N)CN	COC(=O)CC([NH])CN + [H]	100.8

substituent	molecule	product	bond dissociation enthalpy (kcal/mol)
carboxy	CC(=O)OC1CN(C(=O)O)CCO1	CC(=O)OC1CN(C(=O)O)[CH]CO1 + [H]	96.8
methylsulfonyl	CC(=O)OC1CN(S(C)(=O)=O)CCO1	CC(=O)OC1CN(S(C)(=O)=O)[CH]CO1 + [H]	95.4
methoxy	CON1CCOC(OC(C)=O)C1	CON1[CH]COC(OC(C)=O)C1 + [H]	96.2
mercapto	CC(=O)OC1CN(S)CCO1	CC(=O)OC1CN(S)[CH]CO1 + [H]	94.4
cyano	CC(=O)OC1CN(C#N)CCO1	CC(=O)OC1CN(C#N)[CH]CO1 + [H]	97.7
hydroxymethyl	CC(=O)OC1CN(CO)CCO1	CC(=O)OC1CN(CO)[CH]CO1 + [H]	94.2
methyl	CC(=O)OC1CN(C)CCO1	CC(=O)OC1CN(C)[CH]CO1 + [H]	92.4
aminomethyl	CC(=O)OC1CN(CN)CCO1	CC(=O)OC1CN(CN)[CH]CO1 + [H]	93.5